# Bond lengths and angles, calculated (gas phase, atoms numbered as in the SMILES, hydrogens last)

## C=C/C(C)=C/CCO

bond: length (Å)
C1=C2: 1.338
C2-C3: 1.464
C3-C4: 1.501
C3=C5: 1.347
C5-C6: 1.496
C6-C7: 1.526
C7-O8: 1.416

angle: value (degrees)
C1-C2-C3: 125.4
C2-C3-C4: 117.6
C2-C3-C5: 118.3
C4-C3-C5: 124.1
C3-C5-C6: 127.6
C5-C6-C7: 111.0
C6-C7-O8: 111.9

## C=C/C(C)=C\SC

bond: length (Å)
C1=C2: 1.340
C2-C3: 1.457
C3-C4: 1.501
C3=C5: 1.348
C5-S6: 1.749
S6-C7: 1.802

angle: value (degrees)
C1-C2-C3: 124.6
C2-C3-C4: 118.6
C2-C3-C5: 121.6
C4-C3-C5: 119.8
C3-C5-S6: 125.2
C5-S6-C7: 99.1

## C=C/C(C)=C/c1ccc(C)cc1

bond: length (Å)
C1=C2: 1.339
C2-C3: 1.462
C3-C4: 1.500
C3=C5: 1.350
C5-C6: 1.468
C6:C7: 1.399
C7:C8: 1.389
C8:C9: 1.395
C9-C10: 1.502
C9:C11: 1.394
C11:C12: 1.388
C12:C6: 1.398

angle: value (degrees)
C1-C2-C3: 125.6
C2-C3-C4: 117.9
C2-C3-C5: 117.8
C4-C3-C5: 124.3
C3-C5-C6: 128.4
C5-C6-C7: 123.2
C5-C6-C12: 119.0
C7-C6-C12: 117.7
C6-C7-C8: 120.9
C7-C8-C9: 121.3
C8-C9-C10: 120.9
C8-C9-C11: 117.9
C10-C9-C11: 121.2
C9-C11-C12: 121.0

## C=C/C(C)=C\c1ccco1

bond: length (Å)
C1=C2: 1.341
C2-C3: 1.459
C3-C4: 1.503
C3=C5: 1.353
C5-C6: 1.442
C6:C7: 1.367
C7:C8: 1.427
C8:C9: 1.355
C9:O10: 1.360
O10:C6: 1.365

angle: value (degrees)
C1-C2-C3: 123.9
C2-C3-C4: 117.6
C2-C3-C5: 123.7
C4-C3-C5: 118.7
C3-C5-C6: 131.2
C5-C6-C7: 128.9
C5-C6-O10: 121.8
C7-C6-O10: 109.4
C6-C7-C8: 106.8
C7-C8-C9: 105.9
C8-C9-O10: 110.8
C9-O10-C6: 107.2

## C=C/C=C(/C)C(=O)OC

bond: length (Å)
C1=C2: 1.341
C2-C3: 1.452
C3=C4: 1.350
C4-C5: 1.502
C4-C6: 1.486
C6=O7: 1.208
C6-O8: 1.348
O8-C9: 1.430

angle: value (degrees)
C1-C2-C3: 120.8
C2-C3-C4: 129.2
C3-C4-C5: 120.8
C3-C4-C6: 121.8
C5-C4-C6: 117.5
C4-C6-O7: 127.1
C4-C6-O8: 110.7
O7-C6-O8: 122.2
C6-O8-C9: 114.2

## C=C/C=C(/C)C=C

bond: length (Å)
C1=C2: 1.341
C2-C3: 1.450
C3=C4: 1.353
C4-C5: 1.501
C4-C6: 1.459
C6=C7: 1.340

angle: value (degrees)
C1-C2-C3: 122.5
C2-C3-C4: 127.4
C3-C4-C5: 119.9
C3-C4-C6: 122.5
C5-C4-C6: 117.7
C4-C6-C7: 124.5